## Geometry, computed (gas phase, Å, at the energy minimum)

40
C16H18N2O2S2
H -0.63 -3.88 3.46
C 0.36 -1.66 -0.13
H 3.93 -2.80 5.53
H 2.21 -4.20 2.44
H -1.76 3.42 -4.91
C 1.34 -2.27 2.10
H 0.19 -5.35 2.93
S 1.83 -3.41 4.65
H 3.58 -1.85 4.07
H 0.11 -0.47 -3.47
H -3.81 6.12 -4.57
C 0.38 -1.29 2.70
C -0.53 0.36 -1.59
H -1.28 1.44 0.10
H -0.68 -1.48 2.61
C 0.85 -2.73 0.71
C -0.85 1.43 -3.72
C 1.44 -3.58 2.90
H -2.09 6.39 -4.79
C 0.09 -4.29 2.76
C 3.54 -2.85 4.52
C -1.48 2.51 -3.10
H 1.66 -3.25 0.20
C -0.38 0.36 -2.98
N 0.67 -0.21 3.30
H 2.32 -1.80 2.00
O -2.86 5.01 -2.44
H 4.13 -3.55 3.94
H 2.10 0.85 3.84
S -0.47 -3.97 1.06
C -1.16 1.44 -0.97
O 2.05 0.00 3.40
N -1.93 3.55 -3.93
H -2.89 5.11 -5.71
C -2.86 5.63 -4.75
H -2.13 3.34 -1.23
C -0.05 -0.74 -0.80
H -0.73 1.43 -4.80
C -2.57 4.71 -3.58
C -1.64 2.51 -1.71
SMILES: CS[C@H]1CS[C@@H](C#Cc2ccc(NC(C)=O)cc2)[C@H]1/C=N\O